Electron affinities of radicals (computed, isolated molecules, 298.15 K, from a machine-learned potential, ±0.5 kcal/mol)

radical: anion | electron affinity (kcal/mol)
- [NH]N1CCN(CO)CC1: [NH-]N1CCN(CO)CC1 | 7.3
- [NH]N1CCN(S)CC1: [NH-]N1CCN(S)CC1 | 11.1
- [NH]N1CCN(F)CC1: [NH-]N1CCN(F)CC1 | 12.3
- [NH]N1CCN(C=O)CC1: [NH-]N1CCN(C=O)CC1 | 13.3
- NN1CCN([S])CC1: NN1CCN([S-])CC1 | 33.3
- NN1CCN(C[O])CC1: NN1CCN(C[O-])CC1 | 50.4